## Proton affinities of CSC1CN(C=O)CO1, computed (isolated molecules, 298.15 K, from a machine-learned potential, ±0.5 kcal/mol)

ion formed,atom,proton affinity (kcal/mol)
CSC1CN(C=[OH+])CO1,O,211.1
C[SH+]C1CN(C=O)CO1,S,198.1
CSC1CN(C=O)C[OH+]1,O,188.8